# Enthalpies of isomers (computed, gas phase, 298.15 K)

## C8H14N4O2S (±3 kJ/mol)

{"isomer": "O=S(=O)(Nc1ncn[nH]1)C1CCCCC1", "delta_h_relative_to_the_lowest_isomer_listed_kj_per_mol": 0.0}
{"isomer": "O=S(=O)(Nc1nc[nH]n1)C1CCCCC1", "delta_h_relative_to_the_lowest_isomer_listed_kj_per_mol": 10.0}
{"isomer": "O=S(=O)(NC1CCCCC1)c1ncn[nH]1", "delta_h_relative_to_the_lowest_isomer_listed_kj_per_mol": 45.1}
{"isomer": "CS[C@@H](COC(C)=O)n1ncc(CN)n1", "delta_h_relative_to_the_lowest_isomer_listed_kj_per_mol": 77.0}
{"isomer": "CC[C@@](C)(CS(N)(=O)=O)c1nccnn1", "delta_h_relative_to_the_lowest_isomer_listed_kj_per_mol": 107.9}

## C7H13N3OSi (±0.9 kJ/mol)

{"isomer": "C[Si](C)(C)c1nccn1/C=N/O", "delta_h_relative_to_the_lowest_isomer_listed_kj_per_mol": 0.0}
{"isomer": "C[Si](C)(C)c1nccn1/C=N\\O", "delta_h_relative_to_the_lowest_isomer_listed_kj_per_mol": 3.1}

## C15H27N5O3 (±1.4 kJ/mol)

{"isomer": "CO[C@@H]1C[C@H]2CCN[C@@]2(C(=O)N[C@@H]2NCO[C@H]3CCCN[C@@H]23)N1", "delta_h_relative_to_the_lowest_isomer_listed_kj_per_mol": 0.0}
{"isomer": "CO[C@@H]1C[C@H]2CCN[C@@]2(C(=O)N[C@H]2NCO[C@@H]3CCCN[C@@H]23)N1", "delta_h_relative_to_the_lowest_isomer_listed_kj_per_mol": 2.0}
{"isomer": "CO[C@@H]1C[C@H]2CCN[C@@]2(C(=O)N[C@@H]2NCO[C@@H]3CCCN[C@H]23)N1", "delta_h_relative_to_the_lowest_isomer_listed_kj_per_mol": 6.0}
{"isomer": "CO[C@@H]1C[C@@H]2CCN[C@]2(C(=O)N[C@@H]2NCO[C@H]3CCCN[C@@H]23)N1", "delta_h_relative_to_the_lowest_isomer_listed_kj_per_mol": 15.0}